Bonds broken and formed, computed (gas phase, 298.15 K, bond dissociation enthalpies in kJ/mol, machine-learned potential, ±1.8 kJ/mol):

CC(CS)CCl + O -> CC(O)(CS)CCl + [H][H]: ΔH 64 kJ/mol
  broken: C-H in CC(CS)CCl 397, O-H in O 496
  formed: C-O in CC(O)(CS)CCl 394, H-H in [H][H] 435